## Computed conformers (gas phase, atoms numbered as in the SMILES, hydrogens last, ±0.4 kJ/mol)

### C#C[C@@H]1CNCO[C@@H]1SC

conformer: shape, ΔE (kJ/mol)
1: O7-C8-S9-C10 57°; C2 on C3 equatorial; S9 on C8 axial, 0.0
2: O7-C8-S9-C10 134°; C2 on C3 equatorial; S9 on C8 axial, 8.5
3: O7-C8-S9-C10 -98°; C2 on C3 equatorial; S9 on C8 axial, 20.1
4: O7-C8-S9-C10 58°, 21.3
5: O7-C8-S9-C10 69°; C2 on C3 axial; S9 on C8 equatorial, 25.3

### C#C[C@@H]1CNCO[C@H]1SC

1: O7-C8-S9-C10 -61°; C2 on C3 equatorial; S9 on C8 equatorial, 0.0
2: O7-C8-S9-C10 64°; C2 on C3 equatorial; S9 on C8 equatorial, 2.2
3: O7-C8-S9-C10 -139°; C2 on C3 equatorial; S9 on C8 equatorial, 8.2
4: O7-C8-S9-C10 -62°; C2 on C3 equatorial; S9 on C8 equatorial, 15.9
5: O7-C8-S9-C10 64°; C2 on C3 equatorial; S9 on C8 equatorial, 16.3

### C#C[C@@H]1CNCS[C@@H]1C(F)F

1: S7-C8-C9-F10 179°; C2 on C3 axial; C9 on C8 equatorial, 0.0
2: S7-C8-C9-F10 -63°; C2 on C3 axial; C9 on C8 equatorial, 8.8
3: S7-C8-C9-F10 70°; C2 on C3 axial; C9 on C8 equatorial, 13.3
4: S7-C8-C9-F10 179°; C2 on C3 axial; C9 on C8 equatorial, 18.3
5: S7-C8-C9-F10 59°, 20.1

### C#C[C@@H]1CNCS[C@H]1C(F)F

1: S7-C8-C9-F10 69°; C2 on C3 axial; C9 on C8 axial, 0.0
2: S7-C8-C9-F10 62°; C2 on C3 equatorial; C9 on C8 equatorial, 2.6
3: S7-C8-C9-F10 175°; C2 on C3 axial; C9 on C8 axial, 5.3
4: S7-C8-C9-F10 -163°; C2 on C3 equatorial; C9 on C8 equatorial, 8.5
5: S7-C8-C9-F10 -53°; C2 on C3 equatorial; C9 on C8 equatorial, 11.2

### C#C[C@@H]1CO[C@@H](C(=O)OC(=O)OC)N1C(=O)OCCc1nnns1

1: O5-C6-C7-O8 90°; C6-C7-O9-C10 165°; C7-O9-C10-O11 -32°; O9-C10-O12-C13 -178°; C6-N14-C15-O16 164°, 0.0
2: O5-C6-C7-O8 76°; C6-C7-O9-C10 -170°; C7-O9-C10-O11 35°; O9-C10-O12-C13 -176°; C6-N14-C15-O16 -6°, 11.9
3: O5-C6-C7-O8 75°; C6-C7-O9-C10 -168°; C7-O9-C10-O11 36°; O9-C10-O12-C13 -175°; C6-N14-C15-O16 -4°, 15.9
4: O5-C6-C7-O8 75°; C6-C7-O9-C10 -170°; C7-O9-C10-O11 31°; O9-C10-O12-C13 -176°; C6-N14-C15-O16 -9°, 18.0
5: O5-C6-C7-O8 75°; C6-C7-O9-C10 -169°; C7-O9-C10-O11 42°; O9-C10-O12-C13 -176°; C6-N14-C15-O16 -14°, 18.2

### C#C[C@@H]1CO[C@@H](Cl)[C@@H]2C[C@@H](C(=O)Cc3ccccc3)C[C@H]2C1

1: C9-C10-C11-O12 119°; C10-C11-C13-C14 98°; C11-C13-C14-C15 -128°, 0.0
2: C9-C10-C11-O12 79°; C10-C11-C13-C14 57°; C11-C13-C14-C15 72°, 1.2
3: C9-C10-C11-O12 39°; C10-C11-C13-C14 -60°; C11-C13-C14-C15 -72°, 1.7
4: C9-C10-C11-O12 87°; C10-C11-C13-C14 70°; C11-C13-C14-C15 66°, 1.8
5: C9-C10-C11-O12 107°; C10-C11-C13-C14 -74°; C11-C13-C14-C15 -64°, 4.1